Reaction enthalpies from bond strengths (calculated, isolated molecules, 298.15 K, bond dissociation enthalpies in kcal/mol, from a machine-learned potential, ±0.5 kcal/mol):

OB(O)C1CCCC1 + OO -> OB(O)C1(O)CCCC1 + O: ΔH -67.9 kcal/mol
  broken: C-H in OB(O)C1CCCC1 87.6, O-O in OO 50.1
  formed: C-O in OB(O)C1(O)CCCC1 87.0, H-O in O 118.6

OCCC1CCC(S)C1 + C -> CCCO + SC1CCCC1: ΔH 4.8 kcal/mol
  broken: C-C in OCCC1CCC(S)C1 86.1, C-H in C 104.7
  formed: C-C in CCCO 89.7, C-H in SC1CCCC1 96.3

OCCC1CCCC1 + BrBr -> Br + OCCC1CCCC1Br: ΔH -15.0 kcal/mol
  broken: H-C in OCCC1CCCC1 96.8, Br-Br in BrBr 46.0
  formed: H-Br in Br 87.2, C-Br in OCCC1CCCC1Br 70.6

C#CC1CCCCC1 + N -> C#CC1CCC(N)CC1 + [H][H]: ΔH 15.4 kcal/mol
  broken: C-H in C#CC1CCCCC1 99.2, N-H in N 107.2
  formed: C-N in C#CC1CCC(N)CC1 86.9, H-H in [H][H] 104.1